Bonds broken and formed (computed, gas phase, 298.15 K, bond dissociation enthalpies in kJ/mol, machine-learned potential, ±2 kJ/mol):

C=Cc1ncccc1C#N + ClCl -> C=CCl + N#Cc1cccnc1Cl
Broken: C-C in C=Cc1ncccc1C#N 478.1, Cl-Cl in ClCl 242.0
Formed: C-Cl in C=CCl 396.0, C-Cl in N#Cc1cccnc1Cl 385.5
ΔH = 720.1 - 781.5 = -61.4 kJ/mol